Tautomers (computed, isolated molecules, 298.15 K, ±3 kJ/mol)

| tautomer A | tautomer B | ΔH (A to B) (kJ/mol) | ΔG (A to B) (kJ/mol) |
| --- | --- | --- | --- |
| NC(=O)CCCc1ccccc1 | N=C(O)CCCc1ccccc1 | 47.6 | 50.3 |
| NC(=O)CCCc1ccccc1 | NC(O)=CCCc1ccccc1 | 93.2 | 95.0 |
| CCc1cnc2ccc(C(=O)Nc3cn[nH]c3)cc2c1F | CCc1cnc2ccc(C(O)=Nc3cn[nH]c3)cc2c1F | 45.2 | 45.9 |
| C=CC(OC(C)=O)S(C)=O | C=CC(OC(=C)O)S(C)=O | 86.8 | 92.3 |
| N#CC(NC(=O)c1ccccc1)C(F)(F)F | N#CC(N=C(O)c1ccccc1)C(F)(F)F | 50.5 | 52.3 |
| Cc1cccc2c1CCC(C(=O)C(N)=O)(N(C)C)C2 | Cc1cccc2c1CCC(C(=O)C(=N)O)(N(C)C)C2 | 48.6 | 50.9 |
| C=CCCC(C)OC(=O)CC(F)(F)F | C=CCCC(C)OC(O)=CC(F)(F)F | 100.1 | 98.5 |